Reaction enthalpies from bond strengths, computed (isolated molecules, 298.15 K, bond dissociation enthalpies in kcal/mol, machine-learned potential, ±0.5 kcal/mol)

NN=Cc1cccs1 + CCl -> C + NN=Cc1cc(Cl)cs1
Broken: H-C in NN=Cc1cccs1 115.5, C-Cl in CCl 83.6
Formed: H-C in C 104.7, C-Cl in NN=Cc1cc(Cl)cs1 98.0
ΔH = 199.1 - 202.7 = -3.6 kcal/mol